Calculated conformers (gas phase, atoms numbered as in the SMILES, hydrogens last, ±0.1 kcal/mol)

C#CC/C=C\OC[Si](C)(C)C

| conformer | shape | ΔE (kcal/mol) |
| --- | --- | --- |
| 1 | C2-C3-C4-C5 -129°; C4-C5-O6-C7 170°; C5-O6-C7-Si8 -178°; O6-C7-Si8-C9 61° | 0.00 |
| 2 | C2-C3-C4-C5 132°; C4-C5-O6-C7 -164°; C5-O6-C7-Si8 -179°; O6-C7-Si8-C9 61° | 0.00 |
| 3 | C2-C3-C4-C5 -127°; C4-C5-O6-C7 160°; C5-O6-C7-Si8 -178°; O6-C7-Si8-C9 178° | 0.05 |
| 4 | C2-C3-C4-C5 -106°; C4-C5-O6-C7 150°; C5-O6-C7-Si8 -83°; O6-C7-Si8-C9 68° | 0.50 |

COCC(=O)/C=C(/O)CC#N

| conformer | shape | ΔE (kcal/mol) |
| --- | --- | --- |
| 1 | C1-O2-C3-C4 -179°; O2-C3-C4-O5 -177°; C3-C4-C6-C7 179°; C6-C7-O8-H18 180°; C6-C7-C9-C10 -180° | 0.00 |
| 2 | C1-O2-C3-C4 -178°; O2-C3-C4-O5 -175°; C3-C4-C6-C7 175°; C6-C7-O8-H18 3°; C6-C7-C9-C10 -119° | 0.56 |
| 3 | C1-O2-C3-C4 74°; O2-C3-C4-O5 -155°; C3-C4-C6-C7 -177°; C6-C7-O8-H18 -2°; C6-C7-C9-C10 115° | 0.64 |
| 4 | C1-O2-C3-C4 76°; O2-C3-C4-O5 -155°; C3-C4-C6-C7 176°; C6-C7-O8-H18 3°; C6-C7-C9-C10 -116° | 0.88 |

COCC(=O)/C=C(\O)CC#N

| conformer | shape | ΔE (kcal/mol) |
| --- | --- | --- |
| 1 | C1-O2-C3-C4 -179°; O2-C3-C4-O5 -178°; C3-C4-C6-C7 179°; C6-C7-O8-H18 0°; C6-C7-C9-C10 -1°; hydrogen bond O8-H···O5 1.64 Å | 0.00 |
| 2 | C1-O2-C3-C4 78°; O2-C3-C4-O5 -164°; C3-C4-C6-C7 178°; C6-C7-O8-H18 0°; C6-C7-C9-C10 -1°; hydrogen bond O8-H···O5 1.64 Å | 0.13 |
| 3 | C1-O2-C3-C4 -76°; O2-C3-C4-O5 2°; C3-C4-C6-C7 179°; C6-C7-O8-H18 0°; C6-C7-C9-C10 -1°; hydrogen bond O8-H···O5 1.66 Å | 1.10 |
| 4 | C1-O2-C3-C4 179°; O2-C3-C4-O5 178°; C3-C4-C6-C7 -179°; C6-C7-O8-H18 1°; C6-C7-C9-C10 -117°; hydrogen bond O8-H···O5 1.65 Å | 1.40 |
| 5 | C1-O2-C3-C4 -180°; O2-C3-C4-O5 0°; C3-C4-C6-C7 180°; C6-C7-O8-H18 0°; C6-C7-C9-C10 -1°; hydrogen bond O8-H···O5 1.66 Å | 2.29 |

Nc1ccc(C[C@](N)(O)[SiH3])cc1

| conformer | shape | ΔE (kcal/mol) |
| --- | --- | --- |
| 1 | H13-N1-C2-C3 -157°; C4-C5-C6-C7 -91°; C5-C6-C7-N8 63°; C6-C7-N8-H19 -55°; C6-C7-O9-H21 57° | 0.00 |
| 2 | H13-N1-C2-C3 -26°; C4-C5-C6-C7 -86°; C5-C6-C7-N8 178°; C6-C7-N8-H19 -175°; C6-C7-O9-H21 -56° | 0.49 |
| 3 | H13-N1-C2-C3 27°; C4-C5-C6-C7 -90°; C5-C6-C7-N8 -64°; C6-C7-N8-H19 174°; C6-C7-O9-H21 73° | 1.93 |
| 4 | H13-N1-C2-C3 -156°; C4-C5-C6-C7 -92°; C5-C6-C7-N8 -65°; C6-C7-N8-H19 -50°; C6-C7-O9-H21 169° | 2.19 |
| 5 | H13-N1-C2-C3 27°; C4-C5-C6-C7 -96°; C5-C6-C7-N8 53°; C6-C7-N8-H19 -175°; C6-C7-O9-H21 -62° | 2.28 |

CN(C)c1c(N[C@H]2CCc3ccncc32)ccc2nncnc12

| conformer | shape | ΔE (kcal/mol) |
| --- | --- | --- |
| 1 | C1-N2-C4-C5 -111°; C4-C5-N6-C7 -162°; C5-N6-C7-C8 67° | 0.00 |
| 2 | C1-N2-C4-C5 111°; C4-C5-N6-C7 171°; C5-N6-C7-C8 82° | 0.01 |
| 3 | C1-N2-C4-C5 -115°; C4-C5-N6-C7 154°; C5-N6-C7-C8 170° | 0.08 |
| 4 | C1-N2-C4-C5 119°; C4-C5-N6-C7 131°; C5-N6-C7-C8 -177° | 0.51 |
| 5 | C1-N2-C4-C5 113°; C4-C5-N6-C7 157°; C5-N6-C7-C8 -52° | 0.81 |

Cc1ccc(C(C(=O)O)C(=O)O)cc1

| conformer | shape | ΔE (kcal/mol) |
| --- | --- | --- |
| 1 | C4-C5-C6-C7 -47°; C5-C6-C7-O8 91°; C6-C7-O9-H21 177°; C5-C6-C10-O11 83°; C6-C10-O12-H22 -10°; hydrogen bond O12-H···O8 1.79 Å | 0.00 |
| 2 | C4-C5-C6-C7 -61°; C5-C6-C7-O8 13°; C6-C7-O9-H21 -177°; C5-C6-C10-O11 -94°; C6-C10-O12-H22 -176° | 0.44 |
| 3 | C4-C5-C6-C7 -71°; C5-C6-C7-O8 -96°; C6-C7-O9-H21 -177°; C5-C6-C10-O11 -4°; C6-C10-O12-H22 179° | 0.99 |
| 4 | C4-C5-C6-C7 131°; C5-C6-C7-O8 102°; C6-C7-O9-H21 178°; C5-C6-C10-O11 143°; C6-C10-O12-H22 -177° | 1.32 |
| 5 | C4-C5-C6-C7 123°; C5-C6-C7-O8 76°; C6-C7-O9-H21 177°; C5-C6-C10-O11 -167°; C6-C10-O12-H22 177° | 1.92 |